**Enthalpies of isomers (calculated, isolated molecules, 298.15 K, from a machine-learned potential, ±0.02 eV)**

C14H28Si:

isomer,ΔH relative to the lowest isomer listed (eV)
CC[Si](C)(C)[C@H]1CCC[C@H]2CCCC[C@@H]21,0.000
C[Si](C)(C)[C@H]1CCC[C@H]2CCCC[C@@H]2C1,0.140
C[Si](C)(C)[C@]12CCCCC[C@H]1CCCC2,0.396
C[Si](C)(C)[C@H]1CCCCC[C@H]2CCC[C@@H]21,0.503
CC(C)(C)C[Si](C)(C)[C@H]1C[C@@H]2CCC[C@@H]21,1.006
C[Si](C)(C)[C@H]1C[C@@H]1CC1CCCCCC1,1.142
C=C[C@H](C[C@@H](C=C)[Si](C)(C)C)C(C)(C)C,1.427

C8H7NO2:

isomer,ΔH relative to the lowest isomer listed (eV)
CC(=O)c1ccnc(C=O)c1,0.000
CC(=O)C(=O)c1ccncc1,0.204
COc1ccc2ocnc2c1,0.270
Nc1ccc(-c2ccco2)o1,0.821
N#C[C@H](C=O)Cc1ccco1,0.994
C=C[C@H](N=C=O)c1ccco1,1.065
N#C/C=C/[C@H](O)c1ccco1,1.326
O=C(c1ccncc1)[C@H]1CO1,1.398
C#CCC(=O)CC(=O)CC#N,1.926
CC#CCC(=O)/C=C(\O)C#N,1.937
O=[N+]([O-])[C@H]1C=CC2=CC=C[C@@H]21,3.862
C#CCc1cc([C@H]2CO2)on1,4.165

C5H5F3N2:

isomer,ΔH relative to the lowest isomer listed (eV)
Nc1cc(C(F)(F)F)c[nH]1,0.000
Cc1cc(C(F)(F)F)n[nH]1,0.309
N#CC/N=C/CC(F)(F)F,0.788
C/N=C(\CC#N)C(F)(F)F,0.977
FCc1cc(C(F)F)n[nH]1,0.982
N#C[C@H]1NC[C@@H]1C(F)(F)F,1.223